# Enthalpies of isomers (calculated, isolated molecules, 298.15 K)

## C9H15NO2S (±1 kJ/mol)

isomer: enthalpy above the lowest of these (kJ/mol)
C=C[C@@H](N/C=C\C1CC1)S(C)(=O)=O: 0
C=C[C@@H](N/C=C/C1CC1)S(C)(=O)=O: 3

## C18H18 (±3 kJ/mol)

C(#CC1CCCCC1)c1cccc2ccccc12: 9
C=CC/C=C/c1cccc(-c2ccc(C)cc2)c1: 0

## C8H9NO (±1.9 kJ/mol)

C1=CN(c2ccco2)CC1: 212
NC[C@@H]1C=C1c1ccco1: 368
CCc1cccc(C=O)n1: 79
Oc1cnccc1C1CC1: 161
NC(=O)Cc1ccccc1: 0
C=CC/C=C/C(=O)CC#N: 214
CC#CC1=C[C@@H](C(N)=O)C1: 290
N#C[C@H]1C=C[C@H](CO)C=C1: 198
C=C[C@@H](O)c1ccncc1: 154
C=Cc1ccnc(OC)c1: 140
CC(C)c1cocc1C#N: 140

## C10H9F3OS (±1 kJ/mol)

CS[C@@H]1O[C@@H]1c1ccc(C(F)(F)F)cc1: 3
CS[C@@H]1O[C@H]1c1ccc(C(F)(F)F)cc1: 0

## C13H17OP (±1 kJ/mol)

CP(C)/C=C/C(=O)CCc1ccccc1: 0
CP(C)/C=C\C(=O)CCc1ccccc1: 6

## C16H17F (±1.1 kJ/mol)

C#CC[C@@H](C=C)C[C@@H](C=C)c1ccc(F)cc1: 0
C#CC[C@@H](C=C)C[C@H](C=C)c1ccc(F)cc1: 2